**Geometry and vibrations (computed, isolated molecules, Å, at the energy minimum)**

CC[C@H](C)Br, C4H9Br:

14
C4H9Br
H -0.036 -0.099 2.383
H 1.483 -0.575 -2.293
Br 1.707 -1.463 0.531
H -1.220 -0.874 0.300
H -1.589 0.715 2.193
C -0.694 0.082 0.332
H -1.278 0.784 -0.272
H 1.246 0.823 -0.245
C 0.643 -0.075 -0.367
H -0.028 0.346 -2.352
H -0.050 -1.374 -1.934
C -0.598 0.593 1.759
H -0.096 1.561 1.791
C 0.510 -0.446 -1.827

Harmonic vibrations (cm^-1): 114, 198, 231, 252, 294, 354, 454, 557, 796, 862, 975, 1013, 1050, 1084, 1141, 1187, 1246, 1314, 1329, 1400, 1417, 1421, 1481, 1495, 1503, 1506, 1514, 3022, 3038, 3043, 3070, 3094, 3116, 3118, 3132, 3141
Zero-point energy: 77.1 kcal/mol
Entropy at 298.15 K (vibrations below 60 cm^-1 counted as 60): 343.4 J/(mol K)
Rotational constants (GHz): 3.901, 2.286, 1.534

CC[C@H](C)C#N, C5H9N:

15
C5H9N
C -0.438 0.367 0.686
H 1.465 0.131 -0.278
C 0.075 0.859 -1.750
H 0.969 -0.238 2.214
H -1.489 0.210 0.437
H -0.193 -1.488 1.774
H 0.253 1.907 -1.514
C 0.411 -0.002 -0.534
H -0.309 1.437 0.860
H 0.684 0.586 -2.608
H -0.973 0.739 -2.021
C -0.069 -0.418 1.935
C 0.236 -1.423 -0.860
H -0.697 -0.128 2.774
N 0.075 -2.540 -1.115

Harmonic vibrations (cm^-1): 105, 160, 213, 230, 264, 278, 410, 541, 577, 752, 821, 903, 982, 1032, 1051, 1132, 1147, 1196, 1288, 1317, 1373, 1380, 1420, 1426, 1494, 1505, 1509, 1511, 1516, 2289, 3040, 3042, 3048, 3051, 3086, 3119, 3128, 3132, 3137
Zero-point energy: 82.3 kcal/mol
Entropy at 298.15 K (vibrations below 60 cm^-1 counted as 60): 344.3 J/(mol K)
Rotational constants (GHz): 4.097, 3.171, 1.936

CC[C@H](C)C(=O)O, C5H10O2:

17
C5H10O2
H 1.093 0.915 0.172
H -0.084 0.380 -1.982
H 1.990 -0.814 -1.373
H -1.989 1.182 0.280
H 0.295 -0.346 3.177
C -0.036 -0.430 1.343
H 2.312 -1.253 0.307
O 0.711 0.007 2.380
C 0.543 -0.014 0.013
H 1.002 -2.044 -0.579
C -0.559 0.201 -1.015
C 1.526 -1.101 -0.431
O -1.020 -1.105 1.500
H -0.923 2.292 -0.587
H -2.246 1.493 -1.432
H -1.134 -0.722 -1.105
C -1.482 1.359 -0.668

Harmonic vibrations (cm^-1): 32, 111, 188, 224, 231, 257, 298, 429, 483, 611, 625, 758, 780, 825, 898, 981, 1032, 1045, 1126, 1129, 1166, 1210, 1294, 1314, 1327, 1386, 1410, 1419, 1432, 1488, 1505, 1509, 1514, 1516, 1813, 3038, 3042, 3044, 3062, 3088, 3114, 3122, 3124, 3128, 3766
Zero-point energy: 92.8 kcal/mol
Entropy at 298.15 K (vibrations below 60 cm^-1 counted as 60): 369.3 J/(mol K)
Rotational constants (GHz): 3.212, 2.176, 1.665

CC[C@H](C)C(C)C, C7H16:

23
C7H16
C -0.197 -0.070 0.925
H 0.416 2.542 -0.000
C 0.515 0.843 -1.358
H 0.639 -1.770 -2.014
H 0.131 -2.487 -0.490
H -0.990 -1.490 -1.418
H -0.413 -0.938 2.897
H 1.152 2.903 -1.554
H 1.097 0.571 -2.242
H 1.597 -0.511 -0.123
C 0.051 -1.597 -1.112
H 1.026 -1.482 2.033
C -0.025 -1.217 1.917
H 2.051 1.987 -0.348
H 0.273 0.810 1.373
H -2.145 0.452 1.695
C 0.547 -0.345 -0.394
H -0.508 0.997 -1.711
H -0.564 -2.107 1.592
H -1.830 1.117 0.096
C 1.061 2.141 -0.781
C -1.676 0.246 0.733
H -2.206 -0.597 0.286

Harmonic vibrations (cm^-1): 54, 116, 204, 216, 230, 252, 262, 302, 312, 378, 425, 478, 548, 722, 808, 867, 930, 935, 975, 977, 1013, 1029, 1068, 1082, 1164, 1190, 1201, 1227, 1292, 1324, 1354, 1368, 1387, 1398, 1406, 1414, 1418, 1424, 1490, 1493, 1501, 1507, 1510, 1513, 1516, 1520, 1521, 2993, 3026, 3030, 3030, 3033, 3035, 3039, 3062, 3101, 3104, 3105, 3106, 3109, 3113, 3115, 3120
Zero-point energy: 136.4 kcal/mol
Entropy at 298.15 K (vibrations below 60 cm^-1 counted as 60): 387.0 J/(mol K)
Rotational constants (GHz): 3.121, 1.851, 1.550

CC[C@H](C)C(N)=O, C5H11NO:

18
C5H11NO
H -0.868 -2.494 1.593
H -0.440 -0.035 1.814
H 2.245 1.116 0.860
N -0.883 0.512 -2.068
C 0.503 0.245 -0.076
H -1.583 -1.614 0.248
H 1.071 -0.349 -0.798
H -1.693 0.857 -2.550
C -0.639 -1.881 0.722
C -0.769 0.751 -0.734
H -0.072 -2.496 0.022
H 0.761 2.062 1.048
C 0.143 -0.637 1.117
C 1.337 1.448 0.358
O -1.629 1.344 -0.110
H -0.173 0.027 -2.578
H 1.067 -0.920 1.624
H 1.622 2.065 -0.493

Harmonic vibrations (cm^-1): 38, 101, 118, 187, 228, 232, 264, 296, 412, 470, 595, 611, 744, 772, 823, 893, 977, 1030, 1048, 1070, 1130, 1146, 1200, 1277, 1309, 1320, 1382, 1409, 1418, 1435, 1488, 1502, 1507, 1513, 1513, 1625, 1764, 3022, 3034, 3040, 3042, 3087, 3111, 3116, 3120, 3129, 3610, 3756
Zero-point energy: 99.9 kcal/mol
Entropy at 298.15 K (vibrations below 60 cm^-1 counted as 60): 383.5 J/(mol K)
Rotational constants (GHz): 2.985, 2.252, 1.726

CC[C@H](C)C1CCC1, C8H16:

24
C8H16
H 0.348 1.975 0.534
C 0.324 1.154 1.254
C -0.418 1.607 2.504
H 1.366 0.932 1.504
C -0.284 -0.072 0.575
H -0.836 -1.159 2.383
H -0.380 0.855 3.290
C 0.336 0.665 -1.886
H 0.773 -1.535 1.762
H 1.282 -0.788 -3.219
C 0.285 -0.523 -2.871
H 1.483 -0.586 -0.527
H -0.381 -0.446 -3.727
H 0.013 2.524 2.904
C -0.150 -1.421 -1.693
H -1.237 -1.457 -1.605
H -0.661 -2.172 0.954
H -0.621 1.188 -1.849
C 0.432 -0.359 -0.730
H 0.245 -2.433 -1.644
H -1.330 0.158 0.333
H 1.136 1.394 -1.999
H -1.468 1.803 2.281
C -0.255 -1.303 1.473

Harmonic vibrations (cm^-1): 78, 92, 137, 156, 215, 236, 290, 328, 381, 423, 479, 633, 760, 788, 792, 858, 907, 938, 950, 960, 977, 998, 1014, 1046, 1071, 1111, 1168, 1192, 1206, 1210, 1244, 1256, 1263, 1271, 1290, 1297, 1314, 1355, 1384, 1405, 1412, 1416, 1482, 1490, 1490, 1504, 1505, 1512, 1517, 1520, 2986, 3015, 3023, 3028, 3036, 3046, 3050, 3059, 3066, 3099, 3107, 3110, 3112, 3113, 3121, 3129
Zero-point energy: 140.7 kcal/mol
Entropy at 298.15 K (vibrations below 60 cm^-1 counted as 60): 392.3 J/(mol K)
Rotational constants (GHz): 3.927, 1.168, 0.966